# Deprotonation enthalpies of CC(=O)NCC(CN)CCO, calculated (isolated molecules, 298.15 K, machine-learned potential, ±2 kJ/mol)

ion formed             atom  deprotonation enthalpy (kJ/mol)
CC(=O)[N-]CC(CN)CCO    N     1473
CC(=O)NCC(CN)CC[O-]    O     1528
[CH2-]C(=O)NCC(CN)CCO  C     1541